**Electron affinities of radicals, computed (gas phase, 298.15 K, machine-learned potential, ±2 kJ/mol)**

| radical | anion | electron affinity (kJ/mol) |
| --- | --- | --- |
| COC([CH]C#N)c1ccccc1 | COC([CH-]C#N)c1ccccc1 | 187.9 |